Enthalpies of isomers (calculated, gas phase, 298.15 K)

C8H13NO2S (±0.01 eV):

{"isomer": "CS(=O)(=O)[C@H]1CCC[C@H](C#N)C1", "delta_h_relative_to_the_lowest_isomer_listed_ev": 0.000}
{"isomer": "CS(=O)(=O)[C@H]1CCC[C@@H](C#N)C1", "delta_h_relative_to_the_lowest_isomer_listed_ev": 0.040}

C10H15F3N2O4 (±0.013 eV):

{"isomer": "O=C(N[C@]1(OC(F)(F)F)CCCO1)[C@H]1CNCOC1", "delta_h_relative_to_the_lowest_isomer_listed_ev": 0.000}
{"isomer": "O=C(N[C@]1(OC(F)(F)F)CCCO1)[C@@H]1CNCOC1", "delta_h_relative_to_the_lowest_isomer_listed_ev": 0.002}

C16H17N (±0.012 eV):

{"isomer": "Nc1cccc(/C=C/CCc2ccccc2)c1", "delta_h_relative_to_the_lowest_isomer_listed_ev": 0.010}
{"isomer": "Nc1cccc(/C=C\\CCc2ccccc2)c1", "delta_h_relative_to_the_lowest_isomer_listed_ev": 0.000}

C3H6BN (±0.011 eV):

{"isomer": "CCBC#N", "delta_h_relative_to_the_lowest_isomer_listed_ev": 0.003}
{"isomer": "BCCC#N", "delta_h_relative_to_the_lowest_isomer_listed_ev": 0.651}
{"isomer": "C#CCBN", "delta_h_relative_to_the_lowest_isomer_listed_ev": 0.000}
{"isomer": "CBCC#N", "delta_h_relative_to_the_lowest_isomer_listed_ev": 0.000}

C15H23N5O3S (±0.04 eV):

{"isomer": "NS(=O)(=O)[C@]1(COc2nnc3c(n2)NC3)CCC[C@H]2CCCC[C@@H]21", "delta_h_relative_to_the_lowest_isomer_listed_ev": 0.000}
{"isomer": "C#Cn1c(N(C)CNC(=O)[C@H]2CCCNCC2)cnc1S(C)(=O)=O", "delta_h_relative_to_the_lowest_isomer_listed_ev": 1.155}

C10H8N2O3 (±0.011 eV):

{"isomer": "N#Cc1ccc(/C=C/OC[N+](=O)[O-])cc1", "delta_h_relative_to_the_lowest_isomer_listed_ev": 0.008}
{"isomer": "N#Cc1ccc(/C=C\\OC[N+](=O)[O-])cc1", "delta_h_relative_to_the_lowest_isomer_listed_ev": 0.000}

C6H10BrN (±0.016 eV):

{"isomer": "BrC/N=C/C1CCC1", "delta_h_relative_to_the_lowest_isomer_listed_ev": 0.000}
{"isomer": "C#CCC[C@H](Br)CN", "delta_h_relative_to_the_lowest_isomer_listed_ev": 0.239}

C8H17NSi (±0.02 eV):

{"isomer": "CC#CC[C@H](N)[Si](C)(C)C", "delta_h_relative_to_the_lowest_isomer_listed_ev": 0.759}
{"isomer": "C[Si](C)(C)C/N=C/C1CC1", "delta_h_relative_to_the_lowest_isomer_listed_ev": 0.477}
{"isomer": "C=CC[C@H]1C[N@]1[Si](C)(C)C", "delta_h_relative_to_the_lowest_isomer_listed_ev": 0.179}
{"isomer": "C#C[C@H](CN)C[Si](C)(C)C", "delta_h_relative_to_the_lowest_isomer_listed_ev": 0.837}
{"isomer": "C=C(C)CC(=N)[Si](C)(C)C", "delta_h_relative_to_the_lowest_isomer_listed_ev": 0.000}
{"isomer": "C=CC[C@H]1N[C@@H]1[Si](C)(C)C", "delta_h_relative_to_the_lowest_isomer_listed_ev": 0.794}